**Calculated conformers (gas phase, atoms numbered as in the SMILES, hydrogens last, ±0.1 kcal/mol)**

**CC(=O)OCC(=O)F**

conformer	shape	energy above the lowest (kcal/mol)
1	C1-C2-O4-C5 -177°; C2-O4-C5-C6 75°; O4-C5-C6-O7 2°	0.00
2	C1-C2-O4-C5 179°; C2-O4-C5-C6 -65°; O4-C5-C6-O7 164°	1.16
3	C1-C2-O4-C5 180°; C2-O4-C5-C6 180°; O4-C5-C6-O7 1°	1.63
4	C1-C2-O4-C5 179°; C2-O4-C5-C6 -167°; O4-C5-C6-O7 -146°	2.80

**C#CCC[C@H](SC)C(=O)O**

conformer	shape	energy above the lowest (kcal/mol)
1	C2-C3-C4-C5 59°; C3-C4-C5-S6 -174°; C4-C5-S6-C7 -58°; C4-C5-C8-O9 35°; C5-C8-O10-H20 -177°	0.00
2	C2-C3-C4-C5 -60°; C3-C4-C5-S6 -60°; C4-C5-S6-C7 -56°; C4-C5-C8-O9 37°; C5-C8-O10-H20 -177°	0.08
3	C2-C3-C4-C5 -59°; C3-C4-C5-S6 -68°; C4-C5-S6-C7 150°; C4-C5-C8-O9 18°; C5-C8-O10-H20 -178°	0.53
4	C2-C3-C4-C5 61°; C3-C4-C5-S6 -178°; C4-C5-S6-C7 165°; C4-C5-C8-O9 -150°; C5-C8-O10-H20 176°	0.83
5	C2-C3-C4-C5 179°; C3-C4-C5-S6 -178°; C4-C5-S6-C7 167°; C4-C5-C8-O9 -147°; C5-C8-O10-H20 176°	1.42

**COC[C@H]1C(=O)N[C@@H]1CCO**

conformer	shape	energy above the lowest (kcal/mol)
1	C1-O2-C3-C4 -178°; O2-C3-C4-C5 -169°; N7-C8-C9-C10 -177°; C8-C9-C10-O11 68°; C9-C10-O11-H24 -77°; hydrogen bond O11-H···O2 1.90 Å	0.00
2	C1-O2-C3-C4 -180°; O2-C3-C4-C5 -175°; N7-C8-C9-C10 -177°; C8-C9-C10-O11 -68°; C9-C10-O11-H24 164°	3.17
3	C1-O2-C3-C4 172°; O2-C3-C4-C5 -55°; N7-C8-C9-C10 73°; C8-C9-C10-O11 -59°; C9-C10-O11-H24 -65°	3.44
4	C1-O2-C3-C4 179°; O2-C3-C4-C5 -169°; N7-C8-C9-C10 67°; C8-C9-C10-O11 58°; C9-C10-O11-H24 66°	3.67
5	C1-O2-C3-C4 -179°; O2-C3-C4-C5 -170°; N7-C8-C9-C10 -46°; C8-C9-C10-O11 73°; C9-C10-O11-H24 -62°	4.21

**C[C@](O)(C#N)Cc1ccccc1**

conformer	shape	energy above the lowest (kcal/mol)
1	C1-C2-O3-H16 174°; C1-C2-C6-C7 -175°; C2-C6-C7-C8 -88°	0.00
2	C1-C2-O3-H16 -58°; C1-C2-C6-C7 56°; C2-C6-C7-C8 -98°	1.63
3	C1-C2-O3-H16 65°; C1-C2-C6-C7 -64°; C2-C6-C7-C8 -85°	2.25
4	C1-C2-O3-H16 -63°; C1-C2-C6-C7 176°; C2-C6-C7-C8 -96°	2.32
5	C1-C2-O3-H16 56°; C1-C2-C6-C7 56°; C2-C6-C7-C8 -98°	3.48

**CO[C@H](Nc1nc([C@@H](C=O)CP(C)C)no1)N(C)C**

conformer	shape	energy above the lowest (kcal/mol)
1	C1-O2-C3-N4 -174°; O2-C3-N4-C5 129°; C3-N4-C5-N6 16°; N6-C7-C8-C9 74°; C7-C8-C9-O10 -112°	0.00
2	C1-O2-C3-N4 -74°; O2-C3-N4-C5 172°; C3-N4-C5-N6 155°; N6-C7-C8-C9 -59°; C7-C8-C9-O10 -141°	0.21
3	C1-O2-C3-N4 -175°; O2-C3-N4-C5 125°; C3-N4-C5-N6 -165°; N6-C7-C8-C9 70°; C7-C8-C9-O10 142°	0.72
4	C1-O2-C3-N4 -74°; O2-C3-N4-C5 161°; C3-N4-C5-N6 -21°; N6-C7-C8-C9 69°; C7-C8-C9-O10 -119°	1.24
5	C1-O2-C3-N4 56°; O2-C3-N4-C5 63°; C3-N4-C5-N6 -157°; N6-C7-C8-C9 -73°; C7-C8-C9-O10 -6°	1.52

**C=C(C)C(CF)(OC)OC**

conformer	shape	energy above the lowest (kcal/mol)
1	C1-C2-C4-C5 -118°; C2-C4-C5-F6 65°; C2-C4-O7-C8 -175°; C2-C4-O9-C10 -61°	0.00
2	C1-C2-C4-C5 109°; C2-C4-C5-F6 173°; C2-C4-O7-C8 64°; C2-C4-O9-C10 180°	1.52
3	C1-C2-C4-C5 -89°; C2-C4-C5-F6 58°; C2-C4-O7-C8 178°; C2-C4-O9-C10 66°	2.26
4	C1-C2-C4-C5 140°; C2-C4-C5-F6 -48°; C2-C4-O7-C8 69°; C2-C4-O9-C10 77°	2.41
5	C1-C2-C4-C5 -136°; C2-C4-C5-F6 172°; C2-C4-O7-C8 -70°; C2-C4-O9-C10 -79°	4.09